# Cross cut from gold, Au66, calculated

Root-mean-square spreads of the atoms along three axes (Å): as cut 3.8 × 3.5 × 3.5, relaxed 3.4 × 2.9 × 2.5

Energy released: 31.3 eV, error not measured


# Rocket cut from zinc oxide, Zn12O12, heated, 1.5 ps at each temperature

| temperature (K) | bonds left from before heating | pieces | outcome |
| --- | --- | --- | --- |
| 300 | 96% | 1 | bends but holds |
| 700 | 93% | 1 | bends but holds |
| 1100 | 93% | 1 | bends but holds |
| 1600 | 82% | 1 | rearranges |
| 2200 | 78% | 1 | rearranges |